Geometry, computed (isolated molecules, Å, at the energy minimum):

C[Si](C)(C)[C@@]1(S[C@@H]2CO[C@@H]3CCSC[C@@H]32)NCCCO1, C14H27NO2S2Si

47
C14H27NO2S2Si
C -3.37 1.65 -0.53
Si -2.19 2.00 0.88
C -1.30 3.62 0.60
C -3.22 2.13 2.43
C -0.81 0.62 0.93
S -0.51 0.26 -0.83
C 0.86 -0.91 -0.69
C 2.27 -0.31 -0.75
O 3.07 -1.23 -1.51
C 2.32 -2.43 -1.67
C 2.93 -3.24 -2.80
C 2.75 -2.61 -4.17
S 1.00 -2.39 -4.57
C 0.63 -1.30 -3.19
C 0.88 -1.94 -1.83
N 0.47 1.02 1.52
C 0.41 1.18 2.97
C 0.03 -0.16 3.56
C -1.28 -0.61 2.94
O -1.23 -0.61 1.51
H -3.77 0.64 -0.46
H -4.20 2.35 -0.47
H -2.90 1.75 -1.50
H -0.67 3.57 -0.29
H -0.67 3.89 1.45
H -2.02 4.42 0.45
H -3.80 1.23 2.61
H -2.64 2.34 3.33
H -3.93 2.95 2.29
H 0.70 -1.43 0.25
H 2.28 0.65 -1.26
H 2.68 -0.19 0.25
H 2.38 -3.02 -0.75
H 2.47 -4.23 -2.80
H 3.99 -3.36 -2.59
H 3.17 -3.24 -4.95
H 3.25 -1.64 -4.22
H 1.22 -0.39 -3.30
H -0.43 -1.03 -3.28
H 0.17 -2.75 -1.66
H 0.78 1.87 1.06
H -0.31 1.94 3.29
H 1.40 1.50 3.31
H -0.08 -0.10 4.64
H 0.81 -0.89 3.33
H -2.09 0.04 3.29
H -1.53 -1.63 3.21

Rotational constants (GHz): 0.528, 0.146, 0.129

C[C@@H](n1cnc(S(=O)(=O)N/C=N/O[Si](C)(C)C)n1)n1nccn1, C10H18N8O3SSi

41
C10H18N8O3SSi
C -3.87 -1.62 -1.66
C -2.44 -1.60 -1.16
N -1.74 -0.40 -1.59
C -1.93 0.89 -1.25
N -1.14 1.67 -1.95
C -0.48 0.78 -2.74
S 0.80 1.29 -3.84
O 1.39 0.12 -4.38
O 0.30 2.35 -4.63
N 1.90 1.96 -2.80
C 2.44 1.09 -1.84
N 2.41 1.45 -0.62
O 3.05 0.50 0.19
Si 2.44 0.61 1.75
C 0.60 0.35 1.69
C 3.30 -0.79 2.63
C 2.86 2.26 2.49
N -0.80 -0.49 -2.55
N -2.38 -1.71 0.29
N -3.08 -0.90 1.08
C -2.76 -1.32 2.30
C -1.87 -2.39 2.19
N -1.64 -2.62 0.89
H -3.87 -1.55 -2.74
H -4.35 -2.54 -1.35
H -4.42 -0.78 -1.24
H -1.86 -2.43 -1.54
H -2.63 1.19 -0.49
H 1.55 2.83 -2.41
H 2.86 0.16 -2.19
H 0.13 1.16 1.12
H 0.36 -0.60 1.21
H 0.16 0.35 2.69
H 4.38 -0.66 2.60
H 3.06 -1.74 2.16
H 2.99 -0.84 3.67
H 2.48 2.33 3.52
H 3.93 2.41 2.52
H 2.41 3.06 1.91
H -3.17 -0.85 3.17
H -1.39 -2.99 2.94

Rotational constants (GHz): 0.230, 0.206, 0.123

NC[C@H]1CC[C@@H](CN)CC1, C8H18N2

28
C8H18N2
N -0.19 -3.13 2.04
C -0.81 -2.44 0.91
C -0.67 -0.92 0.87
C 0.78 -0.47 0.77
C 0.91 1.04 0.69
C 0.10 1.64 -0.46
C 0.70 1.34 -1.83
N 2.05 1.90 -1.93
C -1.36 1.17 -0.38
C -1.48 -0.35 -0.30
H -0.56 -2.76 2.91
H 0.80 -2.97 2.05
H -1.88 -2.70 0.91
H -0.39 -2.86 -0.00
H -1.09 -0.51 1.80
H 1.23 -0.93 -0.12
H 1.35 -0.84 1.62
H 1.95 1.33 0.59
H 0.54 1.47 1.63
H 0.11 2.73 -0.35
H 0.02 1.71 -2.59
H 0.78 0.26 -1.97
H 2.01 2.91 -1.90
H 2.47 1.65 -2.82
H -1.92 1.55 -1.23
H -1.81 1.60 0.52
H -2.53 -0.63 -0.20
H -1.12 -0.80 -1.23

Rotational constants (GHz): 2.452, 0.722, 0.651